Isomers, calculated (isolated molecules, 298.15 K)

C6H13N3O2S (±0.5 kcal/mol):

isomer: enthalpy above the lowest of these (kcal/mol)
N[C@@]1(CO)CCN[C@]1(S)/C=N/O: 72.7
NC[C@]1(S(N)(=O)=O)[C@@H]2CCN[C@@H]21: 55.6
NS(=O)(=O)[C@@H]1C[C@@H]2CN[C@@H]2CN1: 55.4
CN(C)[C@@]1(C(N)=O)CO[C@@H](N)S1: 31.5
CSCNC(=O)NCNC(C)=O: 0.0

C14H19NO (±0.3 kcal/mol):

CC(C)(C)[C@@H]1C(=O)N[C@@H]1Cc1ccccc1: 4.6
CC(C)(C)[C@@H]1C(=O)N[C@H]1Cc1ccccc1: 0.0

C10H11ClN2O (±0.2 kcal/mol):

CC(=O)N[C@@H]1N[C@H]1c1ccc(Cl)cc1: 1.6
CC(=O)N[C@@H]1N[C@@H]1c1ccc(Cl)cc1: 0.0

C16H19N3O3S2 (±0.3 kcal/mol):

c1cnnc(OC[C@@]23CCCC[C@]2(Oc2nccs2)SCOC3)c1: 1.4
c1cnnc(OC[C@@]23CCCC[C@@]2(Oc2nccs2)SCOC3)c1: 0.0